Calculated reaction thermochemistry (isolated molecules, 298.15 K, ±0.8 kcal/mol):

reaction: ΔH (kcal/mol), Gibbs energy of reaction (kcal/mol)
- CC(=O)c1cccc2ccc(C)cc12 + methylamine (CN) → CN=C(C)c1cccc2ccc(C)cc12 + water (O): -2.3, -1.2